**Tautomeric equilibria, computed (gas phase, 298.15 K, ±0.6 kcal/mol)**

tautomer A: tautomer B, ΔH (A to B) (kcal/mol), ΔG (A to B) (kcal/mol)
COC(=O)CC=COP(=O)(OC)OC: COC(O)=CC=COP(=O)(OC)OC, 20.6, 20.5